Computed enthalpies of homolysis (gas phase, 298.15 K, ±0.5 kcal/mol)

**C=CC(=O)OCc1ccco1**

| bond | radicals formed | enthalpy of homolysis (kcal/mol) |
| --- | --- | --- |
| C-C | vinyl radical ([CH]=C) + O=[C]OCc1ccco1 | 104.5 |
| C-O | C=C[C]=O + [O]Cc1ccco1 | 100.5 |
| C-O | C=CC([O])=O + [CH2]c1ccco1 | 73.1 |
| C-C | [CH2]OC(=O)C=C + [c]1ccco1 | 110.0 |
| C-H | [CH]=CC(=O)OCc1ccco1 + hydrogen atom ([H]) | 112.3 |
| C-H | C=[C]C(=O)OCc1ccco1 + hydrogen atom ([H]) | 112.4 |
| C-H | C=CC(=O)O[CH]c1ccco1 + hydrogen atom ([H]) | 86.4 |
| C-H | C=CC(=O)OCc1[c]cco1 + hydrogen atom ([H]) | 120.8 |
| C-H | C=CC(=O)OCc1c[c]co1 + hydrogen atom ([H]) | 119.9 |
| C-H | C=CC(=O)OCc1cc[c]o1 + hydrogen atom ([H]) | 119.7 |

**C=CC(=O)OCc1ccncc1**

| bond | radicals formed | enthalpy of homolysis (kcal/mol) |
| --- | --- | --- |
| C-C | vinyl radical ([CH]=C) + O=[C]OCc1ccncc1 | 105.2 |
| C-O | C=C[C]=O + [O]Cc1ccncc1 | 99.2 |
| C-O | C=CC([O])=O + [CH2]c1ccncc1 | 77.0 |
| C-C | [CH2]OC(=O)C=C + [c]1ccncc1 | 100.5 |
| C-H | [CH]=CC(=O)OCc1ccncc1 + hydrogen atom ([H]) | 112.8 |
| C-H | C=[C]C(=O)OCc1ccncc1 + hydrogen atom ([H]) | 112.4 |
| C-H | C=CC(=O)O[CH]c1ccncc1 + hydrogen atom ([H]) | 85.7 |
| C-H | C=CC(=O)OCc1[c]cncc1 + hydrogen atom ([H]) | 113.8 |
| C-H | C=CC(=O)OCc1c[c]ncc1 + hydrogen atom ([H]) | 107.4 |

**C=CC=CC(=O)OCC(F)F**

| bond | radicals formed | enthalpy of homolysis (kcal/mol) |
| --- | --- | --- |
| C-C | vinyl radical ([CH]=C) + [CH]=CC(=O)OCC(F)F | 118.5 |
| C-C | [CH]=CC=C + O=[C]OCC(F)F | 109.0 |
| C-O | C=CC=C[C]=O + [O]CC(F)F | 99.8 |
| C-O | C=CC=CC([O])=O + [CH2]C(F)F | 89.2 |
| C-C | [CH2]OC(=O)C=CC=C + F[CH]F | 92.4 |
| C-F | C=CC=CC(=O)OC[CH]F + fluorine atom ([F]) | 119.5 |
| C-H | [CH]=CC=CC(=O)OCC(F)F + hydrogen atom ([H]) | 112.7 |
| C-H | C=[C]C=CC(=O)OCC(F)F + hydrogen atom ([H]) | 99.6 |
| C-H | C=C[C]=CC(=O)OCC(F)F + hydrogen atom ([H]) | 103.8 |
| C-H | C=CC=[C]C(=O)OCC(F)F + hydrogen atom ([H]) | 113.8 |
| C-H | C=CC=CC(=O)O[CH]C(F)F + hydrogen atom ([H]) | 99.3 |
| C-H | C=CC=CC(=O)OC[C](F)F + hydrogen atom ([H]) | 102.4 |

**C=CCC=CC(=O)OC**

| bond | radicals formed | enthalpy of homolysis (kcal/mol) |
| --- | --- | --- |
| C-C | vinyl radical ([CH]=C) + [CH2]C=CC(=O)OC | 84.0 |
| C-C | allyl radical ([CH2]C=C) + [CH]=CC(=O)OC | 88.4 |
| C-C | [CH]=CCC=C + CO[C]=O | 106.6 |
| C-O | C=CCC=C[C]=O + methoxy radical (C[O]) | 99.6 |
| C-O | C=CCC=CC([O])=O + methyl radical ([CH3]) | 87.5 |
| C-H | [CH]=CCC=CC(=O)OC + hydrogen atom ([H]) | 111.5 |
| C-H | C=[C]CC=CC(=O)OC + hydrogen atom ([H]) | 108.4 |
| C-H | C=C[CH]C=CC(=O)OC + hydrogen atom ([H]) | 73.9 |
| C-H | C=CC[C]=CC(=O)OC + hydrogen atom ([H]) | 109.0 |
| C-H | C=CCC=[C]C(=O)OC + hydrogen atom ([H]) | 112.8 |
| C-H | [CH2]OC(=O)C=CCC=C + hydrogen atom ([H]) | 98.9 |

**C=CCC=CC(=O)OCSC**

| bond | radicals formed | enthalpy of homolysis (kcal/mol) |
| --- | --- | --- |
| C-C | vinyl radical ([CH]=C) + [CH2]C=CC(=O)OCSC | 84.4 |
| C-C | allyl radical ([CH2]C=C) + [CH]=CC(=O)OCSC | 88.3 |
| C-C | [CH]=CCC=C + CSCO[C]=O | 106.2 |
| C-O | C=CCC=C[C]=O + CSC[O] | 96.4 |
| C-O | C=CCC=CC([O])=O + [CH2]SC | 80.7 |
| C-S | [CH2]OC(=O)C=CCC=C + C[S] | 71.3 |
| C-S | C=CCC=CC(=O)OC[S] + methyl radical ([CH3]) | 73.3 |
| C-H | [CH]=CCC=CC(=O)OCSC + hydrogen atom ([H]) | 111.3 |
| C-H | C=[C]CC=CC(=O)OCSC + hydrogen atom ([H]) | 108.7 |
| C-H | C=C[CH]C=CC(=O)OCSC + hydrogen atom ([H]) | 76.5 |
| C-H | C=CC[C]=CC(=O)OCSC + hydrogen atom ([H]) | 109.1 |
| C-H | C=CCC=[C]C(=O)OCSC + hydrogen atom ([H]) | 113.0 |
| C-H | C=CCC=CC(=O)O[CH]SC + hydrogen atom ([H]) | 93.9 |
| C-H | [CH2]SCOC(=O)C=CCC=C + hydrogen atom ([H]) | 94.7 |

**C=CCCOC(=O)C=C**

| bond | radicals formed | enthalpy of homolysis (kcal/mol) |
| --- | --- | --- |
| C-C | vinyl radical ([CH]=C) + [CH2]COC(=O)C=C | 101.3 |
| C-C | allyl radical ([CH2]C=C) + [CH2]OC(=O)C=C | 74.5 |
| C-O | [CH2]CC=C + C=CC([O])=O | 90.2 |
| C-O | C=CCC[O] + C=C[C]=O | 99.8 |
| C-C | C=CCCO[C]=O + vinyl radical ([CH]=C) | 104.8 |
| C-H | [CH]=CCCOC(=O)C=C + hydrogen atom ([H]) | 111.3 |
| C-H | C=[C]CCOC(=O)C=C + hydrogen atom ([H]) | 108.1 |
| C-H | C=C[CH]COC(=O)C=C + hydrogen atom ([H]) | 86.7 |
| C-H | C=CC[CH]OC(=O)C=C + hydrogen atom ([H]) | 98.0 |
| C-H | C=[C]C(=O)OCCC=C + hydrogen atom ([H]) | 112.2 |
| C-H | [CH]=CC(=O)OCCC=C + hydrogen atom ([H]) | 112.3 |

**C=CCCOC(=O)C=CCc1ccccc1**

| bond | radicals formed | enthalpy of homolysis (kcal/mol) |
| --- | --- | --- |
| C-C | vinyl radical ([CH]=C) + [CH2]COC(=O)C=CCc1ccccc1 | 101.2 |
| C-C | allyl radical ([CH2]C=C) + [CH2]OC(=O)C=CCc1ccccc1 | 74.2 |
| C-O | [CH2]CC=C + [O]C(=O)C=CCc1ccccc1 | 89.4 |
| C-O | C=CCC[O] + O=[C]C=CCc1ccccc1 | 99.4 |
| C-C | C=CCCO[C]=O + [CH]=CCc1ccccc1 | 106.9 |
| C-C | [CH]=CC(=O)OCCC=C + benzyl radical ([CH2]c1ccccc1) | 91.3 |
| C-C | [CH2]C=CC(=O)OCCC=C + phenyl radical ([c]1ccccc1) | 86.6 |
| C-H | [CH]=CCCOC(=O)C=CCc1ccccc1 + hydrogen atom ([H]) | 111.0 |
| C-H | C=[C]CCOC(=O)C=CCc1ccccc1 + hydrogen atom ([H]) | 107.9 |
| C-H | C=C[CH]COC(=O)C=CCc1ccccc1 + hydrogen atom ([H]) | 87.1 |
| C-H | C=CC[CH]OC(=O)C=CCc1ccccc1 + hydrogen atom ([H]) | 97.7 |
| C-H | C=CCCOC(=O)[C]=CCc1ccccc1 + hydrogen atom ([H]) | 112.4 |
| C-H | C=CCCOC(=O)C=[C]Cc1ccccc1 + hydrogen atom ([H]) | 109.1 |
| C-H | C=CCCOC(=O)C=C[CH]c1ccccc1 + hydrogen atom ([H]) | 80.2 |
| C-H | C=CCCOC(=O)C=CCc1[c]cccc1 + hydrogen atom ([H]) | 112.7 |
| C-H | C=CCCOC(=O)C=CCc1c[c]ccc1 + hydrogen atom ([H]) | 112.6 |
| C-H | C=CCCOC(=O)C=CCc1cc[c]cc1 + hydrogen atom ([H]) | 112.9 |

**C=CCCOC(=O)C=CP(C)C**

| bond | radicals formed | enthalpy of homolysis (kcal/mol) |
| --- | --- | --- |
| C-C | vinyl radical ([CH]=C) + [CH2]COC(=O)C=CP(C)C | 101.2 |
| C-C | allyl radical ([CH2]C=C) + [CH2]OC(=O)C=CP(C)C | 74.3 |
| C-O | [CH2]CC=C + CP(C)C=CC([O])=O | 89.6 |
| C-O | C=CCC[O] + CP(C)C=C[C]=O | 99.6 |
| C-C | C=CCCO[C]=O + [CH]=CP(C)C | 104.5 |
| C-P | [CH]=CC(=O)OCCC=C + C[P]C | 86.3 |
| C-P | C=CCCOC(=O)C=C[P]C + methyl radical ([CH3]) | 69.6 |
| C-H | [CH]=CCCOC(=O)C=CP(C)C + hydrogen atom ([H]) | 111.6 |
| C-H | C=[C]CCOC(=O)C=CP(C)C + hydrogen atom ([H]) | 107.9 |
| C-H | C=C[CH]COC(=O)C=CP(C)C + hydrogen atom ([H]) | 87.4 |
| C-H | C=CC[CH]OC(=O)C=CP(C)C + hydrogen atom ([H]) | 97.6 |
| C-H | C=CCCOC(=O)[C]=CP(C)C + hydrogen atom ([H]) | 109.5 |
| C-H | C=CCCOC(=O)C=[C]P(C)C + hydrogen atom ([H]) | 104.0 |
| C-H | [CH2]P(C)C=CC(=O)OCCC=C + hydrogen atom ([H]) | 97.7 |